Bond lengths and angles of CC(C)[C@@](C(N)=O)(N(C)[C@@]12CC[C@H]1CSC2)S(N)(=O)=O (computed, isolated molecules, atoms numbered as in the SMILES, hydrogens last):

| bond | length (Å) |
| --- | --- |
| C1-C2 | 1.540 |
| C2-C3 | 1.530 |
| C2-C4 | 1.564 |
| C4-C5 | 1.550 |
| C5-N6 | 1.344 |
| C5=O7 | 1.220 |
| C4-N8 | 1.449 |
| N8-C9 | 1.467 |
| N8-C10 | 1.476 |
| C10-C11 | 1.573 |
| C11-C12 | 1.563 |
| C12-C13 | 1.549 |
| C13-C14 | 1.517 |
| C14-S15 | 1.854 |
| S15-C16 | 1.850 |
| C4-S17 | 1.919 |
| S17-N18 | 1.646 |
| S17=O19 | 1.431 |
| S17=O20 | 1.437 |
| C13-C10 | 1.537 |
| C16-C10 | 1.523 |

| angle | value (degrees) |
| --- | --- |
| C1-C2-C3 | 114.2 |
| C1-C2-C4 | 115.2 |
| C3-C2-C4 | 115.7 |
| C2-C4-C5 | 103.8 |
| C2-C4-N8 | 122.0 |
| C2-C4-S17 | 102.6 |
| C5-C4-N8 | 109.3 |
| C5-C4-S17 | 105.4 |
| N8-C4-S17 | 112.2 |
| C4-C5-N6 | 114.3 |
| C4-C5-O7 | 121.6 |
| N6-C5-O7 | 124.0 |
| C4-N8-C9 | 111.9 |
| C4-N8-C10 | 123.9 |